Computed electron affinities of radicals (isolated molecules, 298.15 K, from a machine-learned potential, ±0.6 kcal/mol)

radical: anion, electron affinity (kcal/mol)
- [CH2]C(=O)CC(=O)OCC(C)C: [CH2-]C(=O)CC(=O)OCC(C)C, 51.5
- CC(=O)[CH]C(=O)OCC(C)C: CC(=O)[CH-]C(=O)OCC(C)C, 64.6
- Cc1nnncc1[N]S(=O)(=O)C1COC(C#CN(C)C)C1: Cc1nnncc1[N-]S(=O)(=O)C1COC(C#CN(C)C)C1, 94.3
- Cc1nnncc1NS(=O)(=O)[C]1COC(C#CN(C)C)C1: Cc1nnncc1NS(=O)(=O)[C-]1COC(C#CN(C)C)C1, 66.4